Distorted molecules: calculated forces (eV/Å, ±0.009) and positions (Å); atoms in the order of the SMILES, hydrogens last

**OB(O)c1nccc(-c2ccc(Cl)cc2)n1**

Energy above the relaxed shape: 0.649 eV

{"atoms": ["O", "B", "O", "C", "N", "C", "C", "C", "C", "C", "C", "C", "Cl", "C", "C", "N", "H", "H", "H", "H", "H", "H", "H", "H"],
 "forces": [[-0.744, -0.285, -0.442], [-0.527, 0.12, -0.765], [1.236, 0.342, 1.014], [0.759, -2.142, 2.474], [-0.665, 1.576, -1.602], [-1.976, -2.789, -1.207], [0.268, 4.009, -0.903], [1.551, -2.207, 2.117], [-2.151, -0.919, -0.65], [1.0, 0.23, 0.28], [-0.213, 0.477, -0.425], [-1.834, -0.103, -0.256], [0.617, 0.785, 0.063], [1.649, -0.282, 0.991], [2.045, -2.627, 0.101], [-0.675, 2.925, -2.043], [0.119, 0.11, 0.016], [-0.516, 0.596, -0.601], [1.282, 0.007, 1.313], [0.544, -1.807, 1.016], [-0.203, 0.056, -0.044], [0.31, -0.373, 0.208], [-0.719, -0.028, -0.36], [-1.154, 2.326, -0.298]],
 "positions": [[-0.688, 3.408, -1.641], [0.334, 3.586, -0.786], [0.864, 4.792, -0.642], [0.859, 2.359, -0.027], [1.871, 2.44, 0.889], [2.24, 1.363, 1.523], [1.591, 0.091, 1.307], [0.531, 0.119, 0.388], [-0.199, -1.117, 0.133], [0.347, -2.383, 0.324], [-0.342, -3.561, 0.074], [-1.611, -3.461, -0.434], [-2.562, -4.939, -0.719], [-2.258, -2.22, -0.649], [-1.559, -1.058, -0.322], [0.171, 1.201, -0.2], [-0.989, 2.49, -1.631], [0.451, 5.473, -1.141], [3.06, 1.467, 2.148], [1.881, -0.736, 1.841], [1.381, -2.474, 0.653], [0.099, -4.525, 0.188], [-3.268, -2.183, -0.962], [-1.976, -0.142, -0.479]]}

**CN(C)CC(=O)OC(=O)CO**

Energy above the relaxed shape: 0.540 eV

{"atoms": ["C", "N", "C", "C", "C", "O", "O", "C", "O", "C", "O", "H", "H", "H", "H", "H", "H", "H", "H", "H", "H", "H"],
 "forces": [[0.007, 0.023, -0.013], [-0.178, -0.174, 0.16], [-0.01, -0.043, 0.017], [-0.613, -0.49, 0.309], [7.403, 9.68, -2.099], [-6.065, -8.421, 1.548], [-0.384, -0.116, 0.289], [-0.391, -0.508, -0.193], [0.207, 0.018, 0.068], [-0.019, 0.017, -0.035], [0.017, 0.022, 0.005], [0.006, -0.006, -0.004], [-0.005, 0.003, 0.02], [-0.002, -0.009, 0.003], [0.007, 0.0, 0.011], [-0.008, 0.012, 0.004], [0.004, -0.002, -0.002], [-0.073, -0.008, 0.065], [0.089, 0.008, -0.15], [-0.002, 0.008, 0.002], [0.012, -0.004, 0.002], [-0.004, -0.011, -0.005]],
 "positions": [[-0.966, 0.12, -1.757], [0.182, -0.168, -0.914], [1.43, 0.11, -1.604], [0.144, -1.535, -0.439], [-0.954, -1.798, 0.655], [-1.573, -2.688, 0.795], [-1.116, -0.609, 1.448], [-0.056, 0.184, 1.77], [1.058, -0.223, 1.947], [-0.477, 1.609, 1.98], [0.596, 2.389, 2.425], [-0.98, -0.498, -2.666], [-1.887, -0.06, -1.205], [-0.944, 1.168, -2.052], [2.263, -0.054, -0.925], [1.44, 1.151, -1.92], [1.567, -0.521, -2.493], [1.107, -1.792, -0.002], [-0.088, -2.267, -1.222], [-0.862, 1.976, 1.025], [-1.297, 1.624, 2.701], [1.361, 1.805, 2.467]]}

**FC(F)(F)OC[C@@H]([SiH3])Cl**

Energy above the relaxed shape: 0.772 eV

{"atoms": ["F", "C", "F", "F", "O", "C", "C", "Si", "Cl", "H", "H", "H", "H", "H", "H"],
 "forces": [[0.315, 0.536, -0.425], [-5.36, -0.832, -0.068], [1.253, -0.492, 1.175], [1.518, -0.53, -0.497], [3.084, 2.238, -1.271], [0.589, -1.317, 1.7], [-0.507, 3.594, -1.657], [-0.823, -2.353, -0.556], [0.003, -0.235, 0.164], [-0.26, 0.106, -0.134], [-0.61, 0.016, 0.511], [0.027, -0.453, 0.273], [0.842, -0.166, -0.01], [-0.13, -0.11, 0.738], [0.059, -0.003, 0.059]],
 "positions": [[0.908, 2.204, 1.972], [1.174, 0.913, 1.813], [0.926, 0.349, 2.967], [2.37, 0.781, 1.395], [0.142, 0.288, 1.019], [0.206, 0.819, -0.394], [-0.813, -0.025, -1.077], [-0.751, -1.782, -0.859], [-2.468, 0.611, -0.71], [0.015, 1.883, -0.365], [1.208, 0.629, -0.846], [-0.72, 0.235, -2.148], [0.58, -2.256, -1.117], [-1.275, -2.258, 0.387], [-1.618, -2.325, -1.932]]}

**OC(O)CCl**

Energy above the relaxed shape: 0.541 eV

{"atoms": ["O", "C", "O", "C", "Cl", "H", "H", "H", "H", "H"],
 "forces": [[0.058, -0.036, 0.019], [0.112, 0.226, 0.084], [-0.004, -0.024, -0.002], [2.466, 2.198, 1.436], [-0.015, 0.075, 0.087], [-0.006, -0.01, -0.016], [0.019, -0.021, -0.008], [-0.03, 0.016, -0.023], [-2.729, -2.498, -1.67], [0.129, 0.074, 0.094]],
 "positions": [[-1.328, -0.48, -0.601], [-0.438, 0.316, 0.119], [0.067, 1.373, -0.65], [0.748, -0.46, 0.656], [1.588, -1.325, -0.655], [-0.812, -0.941, -1.273], [-1.013, 0.692, 0.97], [-0.684, 1.817, -1.049], [1.606, 0.349, 1.209], [0.41, -1.206, 1.367]]}

**CSC(=O)CC(C)(C)C**

Energy above the relaxed shape: 9.938 eV

{"atoms": ["C", "S", "C", "O", "C", "C", "C", "C", "C", "H", "H", "H", "H", "H", "H", "H", "H", "H", "H", "H", "H", "H", "H"],
 "forces": [[4.905, -15.195, 21.646], [7.137, -4.727, -2.32], [-9.948, 3.971, 0.832], [-0.073, 0.094, -0.936], [5.672, -4.029, 2.231], [-1.789, -0.23, 1.147], [-9.283, 7.262, -7.511], [6.025, 1.485, -11.647], [4.873, 6.622, 10.019], [-0.381, 1.355, -0.103], [1.47, 1.932, -2.035], [-6.434, 12.027, -18.315], [-2.655, 1.291, 0.023], [1.636, 0.789, -2.088], [0.92, -2.909, 1.281], [10.81, -1.583, 2.688], [-2.141, -0.668, 2.93], [1.575, 1.238, 2.228], [-5.156, 0.381, 6.05], [-1.183, -2.284, 2.146], [-1.072, 0.142, -0.817], [-0.835, -3.005, 0.169], [-4.072, -3.96, -7.619]],
 "positions": [[0.038, -3.308, -1.898], [0.725, -2.456, -0.433], [-0.275, -1.373, -0.004], [-1.438, -1.453, -0.481], [-0.249, -0.325, 1.037], [0.123, 1.037, 0.488], [0.678, 1.65, 1.766], [-1.29, 1.633, 0.236], [1.069, 1.075, -0.8], [0.769, -4.153, -2.069], [-0.823, -3.967, -1.329], [-0.185, -2.899, -2.556], [0.882, -0.743, 1.505], [-1.066, -0.504, 1.871], [0.52, 2.914, 1.415], [1.547, 1.579, 1.978], [-0.015, 1.638, 2.489], [-1.825, 1.018, -0.702], [-1.989, 1.614, 0.859], [-1.047, 2.701, -0.373], [2.052, 0.629, -0.472], [1.328, 2.267, -0.964], [0.633, 0.696, -1.511]]}

**N=C(CCl)COc1ccccc1**

Energy above the relaxed shape: 0.874 eV

{"atoms": ["N", "C", "C", "Cl", "C", "O", "C", "C", "C", "C", "C", "C", "H", "H", "H", "H", "H", "H", "H", "H", "H", "H"],
 "forces": [[-3.01, -6.001, 4.735], [2.101, 1.861, -4.013], [-0.125, -0.187, 0.288], [-0.042, 0.029, 0.098], [0.462, 0.156, -0.84], [0.017, 0.16, -0.199], [0.104, 0.005, 0.025], [-0.017, -0.004, -0.016], [-0.001, 0.0, 0.011], [0.006, -0.003, -0.03], [0.019, 0.002, 0.02], [-0.054, -0.002, -0.034], [0.568, 3.894, -0.106], [-0.031, 0.053, 0.038], [-0.017, 0.044, 0.057], [0.032, 0.036, -0.023], [-0.006, -0.06, -0.042], [0.003, 0.012, 0.015], [-0.011, 0.001, 0.003], [-0.004, -0.002, 0.004], [-0.001, 0.0, 0.002], [0.005, 0.003, 0.005]],
 "positions": [[0.542, -0.874, 2.847], [1.044, -0.939, 1.747], [1.333, -2.024, 0.737], [0.916, -3.642, 1.326], [1.514, 0.437, 1.329], [1.423, 0.657, -0.067], [0.171, 0.801, -0.598], [-1.006, 0.774, 0.145], [-2.225, 0.934, -0.514], [-2.278, 1.116, -1.887], [-1.091, 1.136, -2.618], [0.129, 0.979, -1.981], [0.291, -2.054, 3.062], [0.762, -1.846, -0.171], [2.389, -2.023, 0.478], [2.575, 0.527, 1.557], [0.97, 1.19, 1.899], [-0.995, 0.625, 1.213], [-3.137, 0.913, 0.065], [-3.228, 1.238, -2.386], [-1.117, 1.276, -3.69], [1.059, 0.995, -2.531]]}